**Computed conformers (gas phase, atoms numbered as in the SMILES, hydrogens last, from a machine-learned potential, ±0.4 kJ/mol)**

C#CCC/C(O)=C\OC(F)(F)F

conformer: shape, relative energy (kJ/mol)
1: C2-C3-C4-C5 -65°; C3-C4-C5-O6 69°; C4-C5-O6-H18 -25°; C5-C7-O8-C9 -116°; C7-O8-C9-F10 -176°, 0.00
2: C2-C3-C4-C5 177°; C3-C4-C5-O6 -67°; C4-C5-O6-H18 178°; C5-C7-O8-C9 114°; C7-O8-C9-F10 57°, 4.59
3: C2-C3-C4-C5 63°; C3-C4-C5-O6 58°; C4-C5-O6-H18 -177°; C5-C7-O8-C9 132°; C7-O8-C9-F10 -61°, 4.66
4: C2-C3-C4-C5 -59°; C3-C4-C5-O6 103°; C4-C5-O6-H18 -176°; C5-C7-O8-C9 -116°; C7-O8-C9-F10 63°, 9.13
5: C2-C3-C4-C5 -175°; C3-C4-C5-O6 73°; C4-C5-O6-H18 24°; C5-C7-O8-C9 -121°; C7-O8-C9-F10 64°, 9.54

Fc1cc2ccc(Cc3ccccc3)cc2o1

1: C6-C7-C8-C9 118°; C7-C8-C9-C10 117°, 0.00
2: C6-C7-C8-C9 67°; C7-C8-C9-C10 67°, 0.04
3: C6-C7-C8-C9 -126°; C7-C8-C9-C10 -106°, 0.08
4: C6-C7-C8-C9 101°; C7-C8-C9-C10 -24°, 0.74

CC[C@@H](CC1CC1)C(=O)NCCc1ccccc1

1: C1-C2-C3-C4 178°; C2-C3-C4-C5 -175°; C3-C4-C5-C6 -86°; C2-C3-C8-O9 -62°; C3-C8-N10-C11 178°, 0.00
2: C1-C2-C3-C4 -60°; C2-C3-C4-C5 -166°; C3-C4-C5-C6 -159°; C2-C3-C8-O9 -86°; C3-C8-N10-C11 174°, 0.88
3: C1-C2-C3-C4 56°; C2-C3-C4-C5 59°; C3-C4-C5-C6 86°; C2-C3-C8-O9 -177°; C3-C8-N10-C11 -173°, 4.36
4: C1-C2-C3-C4 179°; C2-C3-C4-C5 -173°; C3-C4-C5-C6 -157°; C2-C3-C8-O9 124°; C3-C8-N10-C11 -179°, 6.92
5: C1-C2-C3-C4 -63°; C2-C3-C4-C5 -170°; C3-C4-C5-C6 82°; C2-C3-C8-O9 79°; C3-C8-N10-C11 -176°, 7.96

C=CCCC(=O)C(=O)O

1: C1-C2-C3-C4 0°; C2-C3-C4-C5 180°; C3-C4-C5-O6 0°; C4-C5-C7-O8 0°; C5-C7-O9-H17 0°; hydrogen bond O9-H···O6 2.01 Å, 0.00
2: C1-C2-C3-C4 118°; C2-C3-C4-C5 180°; C3-C4-C5-O6 1°; C4-C5-C7-O8 1°; C5-C7-O9-H17 0°; hydrogen bond O9-H···O6 2.02 Å, 0.05
3: C1-C2-C3-C4 117°; C2-C3-C4-C5 -57°; C3-C4-C5-O6 112°; C4-C5-C7-O8 -4°; C5-C7-O9-H17 0°; hydrogen bond O9-H···O6 2.00 Å, 0.29
4: C1-C2-C3-C4 -114°; C2-C3-C4-C5 -69°; C3-C4-C5-O6 -6°; C4-C5-C7-O8 -1°; C5-C7-O9-H17 0°; hydrogen bond O9-H···O6 2.02 Å, 0.33
5: C1-C2-C3-C4 113°; C2-C3-C4-C5 -73°; C3-C4-C5-O6 -19°; C4-C5-C7-O8 -1°; C5-C7-O9-H17 0°; hydrogen bond O9-H···O6 2.01 Å, 0.74

COCc1cccc(COC)c1

1: C1-O2-C3-C4 -69°; O2-C3-C4-C5 -48°; C7-C8-C9-O10 130°; C8-C9-O10-C11 -68°, 0.00
2: C1-O2-C3-C4 69°; O2-C3-C4-C5 49°; C7-C8-C9-O10 135°; C8-C9-O10-C11 -69°, 0.15
3: C1-O2-C3-C4 68°; O2-C3-C4-C5 48°; C7-C8-C9-O10 48°; C8-C9-O10-C11 68°, 0.77
4: C1-O2-C3-C4 68°; O2-C3-C4-C5 -132°; C7-C8-C9-O10 132°; C8-C9-O10-C11 -68°, 1.06
5: C1-O2-C3-C4 -68°; O2-C3-C4-C5 130°; C7-C8-C9-O10 130°; C8-C9-O10-C11 -68°, 1.22

CC(C)(CC#C[C@@H]1CO[C@@H]2CCCC[C@@H]12)Nc1nnns1

1: C1-C2-C4-C5 164°; C1-C2-N16-C17 -76°; C2-N16-C17-N18 19°; O9 on C10 equatorial; C7 on C15 equatorial, 0.00
2: C1-C2-C4-C5 -173°; C1-C2-N16-C17 70°; C2-N16-C17-N18 -16°; O9 on C10 equatorial; C7 on C15 equatorial, 1.31
3: C1-C2-C4-C5 66°; C1-C2-N16-C17 -170°; C2-N16-C17-N18 -17°; O9 on C10 equatorial; C7 on C15 equatorial, 3.42
4: C1-C2-C4-C5 172°; C1-C2-N16-C17 65°; C2-N16-C17-N18 -14°; O9 on C10 equatorial; C7 on C15 equatorial, 3.82
5: C1-C2-C4-C5 61°; C1-C2-N16-C17 -178°; C2-N16-C17-N18 -6°; O9 on C10 equatorial; C7 on C15 equatorial, 9.18